## Molecules in contact, calculated (gas phase, best geometry found, against the relaxed molecules far apart, machine-learned potential, ±0.1 kcal/mol)

pair: energy gained on contact (kcal/mol) | closest contact
C/N=C/C(C)=O with Fc1ccccc1: 4.9 | H···F 2.79 Å
C[N+](C)(C)C with N#Cc1ccccc1: 16.3 | H···N 2.43 Å
CSCCF with c1cc[nH]c1: 5.0 | H···H 2.68 Å
[SiH3]N1CC1 with C=O: 5.4 | H···O 2.60 Å
CC(=O)SC[SiH3] with Br: 5.8 | O···H 1.87 Å
CCO with COC=O: 6.4 | H···O 1.95 Å
[C-]#[N+]CCl with c1cnc[nH]1: 7.1 | H···N 2.25 Å
C=C[C@@H](O)CO with N#Cc1ccccc1: 6.0 | H···N 2.19 Å
O=CCCCl with Nc1ccccc1: 5.8 | H···N 2.47 Å
C#C/C=C/OC with CN: 4.4 | H···N 2.36 Å
C#CC[SiH2]C with CC#N: 4.5 | H···N 2.62 Å
N#CC(=O)CCl with CNC: 9.0 | C···N 2.55 Å

25
C/N=C/C(C)=O and Fc1ccccc1, energy gained on contact 4.9 kcal/mol
C 0.536 2.309 1.261
N -0.525 1.324 1.184
C -1.126 1.207 0.073
C -2.228 0.212 -0.097
C -2.607 -0.629 1.086
O -2.773 0.123 -1.180
H 0.703 2.836 0.317
H 1.456 1.808 1.559
H 0.287 3.027 2.041
H -0.890 1.798 -0.817
H -3.369 -1.342 0.789
H -2.977 0.011 1.886
H -1.726 -1.136 1.473
F 3.316 0.661 -0.183
C 2.296 -0.158 -0.495
C 1.644 0.023 -1.701
C 0.579 -0.818 -2.009
C 0.192 -1.817 -1.121
C 0.869 -1.974 0.084
C 1.932 -1.138 0.410
H 1.967 0.804 -2.373
H 0.046 -0.686 -2.939
H -0.641 -2.461 -1.365
H 0.569 -2.747 0.777
H 2.470 -1.235 1.341

22
CSCCF and c1cc[nH]c1, energy gained on contact 5.0 kcal/mol
C 0.498 -0.522 1.801
S -1.183 -1.151 1.611
C -2.123 0.365 1.874
C -2.018 1.313 0.703
F -2.749 2.461 0.978
H 0.795 0.109 0.966
H 0.585 0.017 2.742
H 1.153 -1.389 1.828
H -1.780 0.849 2.788
H -3.159 0.062 2.016
H -0.987 1.613 0.519
H -2.430 0.862 -0.199
C 1.865 0.530 -2.178
C 2.502 -0.705 -1.880
C 1.529 -1.570 -1.441
N 0.332 -0.910 -1.476
C 0.526 0.374 -1.909
H 2.330 1.422 -2.558
H 3.547 -0.936 -1.986
H 1.588 -2.592 -1.113
H -0.524 -1.259 -1.079
H -0.296 1.059 -2.007